**Conformers (calculated, gas phase, atoms numbered as in the SMILES, hydrogens last, machine-learned potential, ±0.1 kcal/mol)**

Brc1cccc(Cc2ccccc2)n1:

| conformer | shape | ΔE (kcal/mol) |
| --- | --- | --- |
| 1 | C5-C6-C7-C8 92°; C6-C7-C8-C9 -107° | 0.00 |
| 2 | C5-C6-C7-C8 -88°; C6-C7-C8-C9 115° | 0.01 |
| 3 | C5-C6-C7-C8 -55°; C6-C7-C8-C9 122° | 0.33 |

COC(=O)c1ccc(P(C)(C)=O)o1:

| conformer | shape | ΔE (kcal/mol) |
| --- | --- | --- |
| 1 | C1-O2-C3-O4 0°; O2-C3-C5-C6 -1°; C7-C8-P9-C10 125° | 0.00 |
| 2 | C1-O2-C3-O4 0°; O2-C3-C5-C6 180°; C7-C8-P9-C10 125° | 0.20 |

CC[C@@H]1Cc2nc(C#N)cc(C(N)=O)c2C1:

| conformer | shape | ΔE (kcal/mol) |
| --- | --- | --- |
| 1 | C1-C2-C3-C4 -178°; C10-C11-C12-N13 27°; C11-C12-N13-H26 18° | 0.00 |
| 2 | C1-C2-C3-C4 -62°; C10-C11-C12-N13 27°; C11-C12-N13-H26 18° | 0.00 |
| 3 | C1-C2-C3-C4 -70°; C10-C11-C12-N13 -26°; C11-C12-N13-H26 -174° | 0.47 |
| 4 | C1-C2-C3-C4 59°; C10-C11-C12-N13 -26°; C11-C12-N13-H26 -175° | 0.69 |
| 5 | C1-C2-C3-C4 -70°; C10-C11-C12-N13 30°; C11-C12-N13-H26 174° | 0.85 |

CCC(=O)/C=C\[C@@H](O)C(F)(F)F:

| conformer | shape | ΔE (kcal/mol) |
| --- | --- | --- |
| 1 | C1-C2-C3-O4 3°; C2-C3-C5-C6 161°; C5-C6-C7-O8 72°; C6-C7-O8-H21 -73°; C6-C7-C9-F10 177°; hydrogen bond O8-H···O4 1.96 Å | 0.00 |
| 2 | C1-C2-C3-O4 109°; C2-C3-C5-C6 159°; C5-C6-C7-O8 73°; C6-C7-O8-H21 -73°; C6-C7-C9-F10 -61°; hydrogen bond O8-H···O4 1.97 Å | 0.97 |
| 3 | C1-C2-C3-O4 0°; C2-C3-C5-C6 -173°; C5-C6-C7-O8 145°; C6-C7-O8-H21 -176°; C6-C7-C9-F10 66° | 1.91 |

CN[C@@H]1[C@@H]([C@H](C(=O)C2CC2)C(C)(C)C)CC[C@@H]1OC:

| conformer | shape | ΔE (kcal/mol) |
| --- | --- | --- |
| 1 | C1-N2-C3-C4 -168°; C3-C4-C5-C6 19°; C4-C5-C6-O7 -89°; C5-C6-C8-C9 -147°; C4-C5-C11-C12 -65°; hydrogen bond N2-H···O7 2.19 Å | 0.00 |
| 2 | C1-N2-C3-C4 -175°; C3-C4-C5-C6 180°; C4-C5-C6-O7 -96°; C5-C6-C8-C9 148°; C4-C5-C11-C12 -79° | 0.70 |
| 3 | C1-N2-C3-C4 -175°; C3-C4-C5-C6 73°; C4-C5-C6-O7 107°; C5-C6-C8-C9 151°; C4-C5-C11-C12 68° | 0.80 |
| 4 | C1-N2-C3-C4 -159°; C3-C4-C5-C6 59°; C4-C5-C6-O7 -58°; C5-C6-C8-C9 151°; C4-C5-C11-C12 -61° | 1.48 |
| 5 | C1-N2-C3-C4 -64°; C3-C4-C5-C6 -51°; C4-C5-C6-O7 -57°; C5-C6-C8-C9 150°; C4-C5-C11-C12 47° | 1.80 |

CN[C@@H]1[C@@H]([C@H](C(=O)C2CC2)C(C)(C)C)CC[C@H]1OC:

| conformer | shape | ΔE (kcal/mol) |
| --- | --- | --- |
| 1 | C1-N2-C3-C4 -162°; C3-C4-C5-C6 -51°; C4-C5-C6-O7 -48°; C5-C6-C8-C9 149°; C4-C5-C11-C12 45°; hydrogen bond N2-H···O7 2.28 Å | 0.00 |
| 2 | C1-N2-C3-C4 179°; C3-C4-C5-C6 -69°; C4-C5-C6-O7 -51°; C5-C6-C8-C9 143°; C4-C5-C11-C12 -77° | 2.35 |
| 3 | C1-N2-C3-C4 -170°; C3-C4-C5-C6 -31°; C4-C5-C6-O7 -53°; C5-C6-C8-C9 153°; C4-C5-C11-C12 -60°; hydrogen bond N2-H···O7 2.17 Å | 2.72 |
| 4 | C1-N2-C3-C4 54°; C3-C4-C5-C6 -56°; C4-C5-C6-O7 117°; C5-C6-C8-C9 -138°; C4-C5-C11-C12 41° | 4.55 |
| 5 | C1-N2-C3-C4 -167°; C3-C4-C5-C6 -56°; C4-C5-C6-O7 124°; C5-C6-C8-C9 142°; C4-C5-C11-C12 32° | 6.40 |